## Bonds broken and formed, calculated (isolated molecules, 298.15 K, bond dissociation enthalpies in kJ/mol, ±1.8 kJ/mol)

C=NC[SiH3] + ClCl → C=NC([SiH3])Cl + Cl
Broken: C-H in C=NC[SiH3] 365.8, Cl-Cl in ClCl 242.0
Formed: C-Cl in C=NC([SiH3])Cl 307.8, H-Cl in Cl 431.1
ΔH = 607.8 - 738.9 = -131.1 kJ/mol

CCC(=O)C=CCl + Cl → ClCl + C=CC(=O)CC
Broken: Cl-C in CCC(=O)C=CCl 394.5, Cl-H in Cl 431.1
Formed: Cl-Cl in ClCl 242.0, C-H in C=CC(=O)CC 461.9
ΔH = 825.6 - 703.9 = 121.7 kJ/mol